**Reaction enthalpies from bond strengths, calculated (isolated molecules, 298.15 K, bond dissociation enthalpies in kJ/mol, machine-learned potential, ±2 kJ/mol)**

CC(C)(O)C#N + Br -> CC(O)(C#N)CBr + [H][H]; broken C-H in CC(C)(O)C#N 433, Br-H in Br 365; formed C-Br in CC(O)(C#N)CBr 300, H-H in [H][H] 435; ΔH 798 - 735 = 63 kJ/mol

CCC#CCC(N)=O + N -> NC(N)=O + CC#CCC; broken C-C in CCC#CCC(N)=O 320, N-H in N 449; formed C-N in NC(N)=O 406, C-H in CC#CCC 380; ΔH 769 - 786 = -17 kJ/mol

CP(C)C=CC=CC=O + S -> CP(C)C=CS + C=CC=O; broken C-C in CP(C)C=CC=CC=O 490, S-H in S 380; formed C-S in CP(C)C=CS 362, C-H in C=CC=O 468; ΔH 870 - 830 = 40 kJ/mol